Calculated positions (nm) and forces (kJ/mol/nm, ±9), a distorted molecule. Atoms in the order of the SMILES, hydrogens last

# C=C(C)C(=C)CO/C=C\C1CC1

Energy above the relaxed shape: 298.2 kJ/mol

atom x y z Fx Fy Fz
C1 0.1757 0.0016 -0.3517 8478 -3089 -1254
C2 0.0603 0.0416 -0.3307 -7473 2498 3707
C3 -0.0373 0.0908 -0.4387 4768 -7272 -149
C4 0.0012 0.0441 -0.1849 -1199 891 -2250
C5 -0.1276 0.0907 -0.1624 4280 -2164 2979
C6 0.0917 -0.0024 -0.0757 881 -1072 -1114
O7 0.0279 0.0051 0.0472 1468 -393 1416
C8 0.1180 -0.0290 0.1559 -1633 1372 -4513
C9 0.0628 -0.0466 0.2698 -3693 151 1453
C10 -0.0863 -0.0435 0.3150 3453 -1220 -6784
C11 -0.1241 -0.1475 0.4122 -4335 3634 -1474
C12 -0.1190 0.0064 0.4377 -2002 1612 4249
H13 0.2155 -0.0037 -0.4559 -288 142 829
H14 0.2577 -0.0376 -0.2744 -2177 930 -1478
H15 -0.0687 0.1777 -0.4257 -2335 7452 1018
H16 0.0204 0.0750 -0.5273 -39 450 -952
H17 -0.1168 0.0244 -0.4419 -1582 -1196 -75
H18 -0.1891 0.1171 -0.2404 -1425 675 -1095
H19 -0.1456 0.0814 -0.0517 -871 566 -1442
H20 0.1294 -0.1080 -0.0982 -772 850 245
H21 0.1870 0.0537 -0.0817 -377 304 356
H22 0.2210 -0.0250 0.1248 179 -214 395
H23 0.1290 -0.0634 0.3424 2333 -731 3063
H24 -0.1463 -0.0260 0.2246 -123 -145 717
H25 -0.2266 -0.1788 0.3971 307 -593 296
H26 -0.0551 -0.2042 0.4529 2885 -2574 1815
H27 -0.0372 0.0371 0.5019 -228 201 41
H28 -0.2162 0.0656 0.4496 1517 -1062 -1